Enthalpies of homolysis (computed, gas phase, 298.15 K, ±0.5 kcal/mol)

C#CCN=CCC=O

bond	radicals formed	enthalpy of homolysis (kcal/mol)
C-N	C#C[CH2] + [N]=CCC=O	62.2
C-C	C#CCN=C[CH2] + formyl radical, [CH]=O	71.9
C-H	C#C[CH]N=CCC=O + hydrogen atom, [H]	80.0
C-C	[CH]=NCC#C + [CH2]C=O	83.1
C-H	C#CCN=C[CH]C=O + hydrogen atom, [H]	84.8
C-H	C#CCN=CC[C]=O + hydrogen atom, [H]	89.5
C-H	C#CCN=[C]CC=O + hydrogen atom, [H]	97.5
C-C	[C]#C + [CH2]N=CCC=O	110.9
C-H	[C]#CCN=CCC=O + hydrogen atom, [H]	133.4

C#CCN=CCCN

bond	radicals formed	enthalpy of homolysis (kcal/mol)
C-N	C#C[CH2] + [N]=CCCN	62.1
C-C	C#CCN=C[CH2] + [CH2]N	73.3
C-H	C#C[CH]N=CCCN + hydrogen atom, [H]	80.1
C-N	C#CCN=CC[CH2] + amino radical, [NH2]	87.3
C-H	C#CCN=C[CH]CN + hydrogen atom, [H]	90.3
C-H	C#CCN=CC[CH]N + hydrogen atom, [H]	91.8
C-C	[CH]=NCC#C + [CH2]CN	92.8
C-H	C#CCN=[C]CCN + hydrogen atom, [H]	97.4
N-H	C#CCN=CCC[NH] + hydrogen atom, [H]	101.1
C-C	[C]#C + [CH2]N=CCCN	111.5
C-H	[C]#CCN=CCCN + hydrogen atom, [H]	134.0